Computed geometry (isolated molecules, Å, at the energy minimum)

CO[C@@H]1[C@@H](/C(=C\N2CCCc3cnnnc32)CCO)OCC[C@@H]1N, C16H25N5O3:

49
CO[C@@H]1[C@@H](/C(=C\N2CCCc3cnnnc32)CCO)OCC[C@@H]1N
H 2.8782 -0.7622 -0.8674
C -1.0790 -2.8526 -2.6852
C -1.0939 -0.6744 -4.0080
O 0.5692 -0.2997 2.7917
H -0.1947 3.5002 -0.0884
C -0.9074 -3.1252 -1.1947
C 0.3560 -0.0454 1.4089
H -0.7884 2.8218 -1.6188
H 1.2174 -3.5046 -1.2498
C 1.9059 -0.7687 -0.3886
H -2.4949 -0.5931 1.4888
C -0.3895 1.2771 1.2345
N 0.8603 -1.4347 -1.0882
C 0.5179 -2.8138 -0.7662
H -2.4316 0.6997 3.9386
C 1.6968 -0.0722 0.7312
C 2.7952 0.8123 1.2428
H -1.5959 -2.4972 -0.6250
H 3.7566 0.3112 1.1315
H -1.2120 -1.2966 3.0935
H -0.3856 -0.6728 4.5224
H 1.9351 2.6996 0.5932
H 3.6825 2.7212 0.8051
C 2.8505 2.1217 0.4371
N 0.3357 1.0471 -3.5379
H -0.2723 -0.8382 0.9846
H 0.6328 -2.9324 0.3105
H -0.9271 1.6258 3.9329
H 2.3060 1.5093 -1.3427
H -1.1343 -4.1651 -0.9635
H -2.1463 2.2585 1.9745
H 0.2222 2.0837 1.6595
H -2.1158 -2.9780 -2.9968
C -0.6553 -0.4393 3.4950
H 2.6512 1.0353 2.3003
N 0.8443 0.3773 -2.5184
H -2.7410 0.5422 0.3611
N -0.6404 0.5664 -4.2720
C -1.4792 0.8340 3.4243
O -0.5458 1.4579 -0.1539
C -0.6118 -1.4627 -2.9974
C 0.3683 -0.8428 -2.2038
O 3.0847 1.9179 -0.9345
N -2.7341 0.3818 1.3618
H -1.9046 3.0376 -0.2491
C -0.8825 2.7778 -0.5371
H -1.8851 -1.0210 -4.6611
C -1.7343 1.2472 1.9788
H -0.4840 -3.5717 -3.2542

Rotational constants (GHz): 0.328, 0.213, 0.189

CO[C@@H]1[C@@H](N)CCO[C@H]1/C(=C\N1CCCc2cnnnc21)CCO, C16H25N5O3:

49
CO[C@@H]1[C@@H](N)CCO[C@H]1/C(=C\N1CCCc2cnnnc21)CCO
C 0.1091 -1.3349 -0.9257
C -0.2117 -2.3088 -2.0295
C 2.0552 0.0843 2.9945
O -2.5969 -2.8694 -1.7875
H 4.1802 -0.0150 3.0579
C 1.3467 -0.5438 1.9566
H -2.6752 -2.2000 -1.0952
C 3.2085 -0.1371 0.4405
H 2.0240 -2.1544 -0.6918
H 1.8324 0.5601 5.0704
C 1.3963 0.0885 4.1984
H -2.3693 0.6215 1.3761
H 1.1131 1.4583 -0.8645
O -2.0443 -0.8800 0.0108
H -1.8494 -0.0012 -2.4321
H 4.5844 1.3702 1.0863
N 1.8322 -0.5694 0.6750
N 0.1519 -1.1101 2.1803
H -1.6959 2.3143 -0.4826
H 2.9021 1.8915 1.0489
H -4.0470 1.8124 -0.0291
H -1.9430 2.7586 -2.9283
H -3.7246 -0.4641 1.0416
N -2.7236 2.4686 -2.3535
H 3.2878 0.1167 -0.6154
C 3.5631 1.0604 1.3027
C -3.4123 1.0471 -0.4824
H -0.5295 -1.7673 -2.9232
C 0.6790 1.9667 -1.7291
H -1.2078 -4.1539 -2.4539
H -3.2148 3.2994 -2.0525
C 1.3091 -1.4153 -0.3404
C -2.9104 0.0917 0.5837
C -0.8772 -0.2716 -0.5352
H 3.9037 -0.9623 0.6370
H 3.5247 1.5730 3.4141
H -1.0755 -3.7994 -0.7279
C 3.4046 0.7000 2.7728
O -0.2032 1.1301 -2.4497
N -0.3947 -1.0708 3.3823
C -1.2774 -3.3608 -1.7104
H 1.4766 2.2318 -2.4182
H -4.0155 0.5027 -1.2106
H 0.1915 2.8847 -1.3903
H 0.7106 -2.8358 -2.2848
C -2.2455 1.7013 -1.2133
N 0.1936 -0.4753 4.3973
C -1.3039 0.6136 -1.7144
H -0.4318 0.3534 0.2445

Rotational constants (GHz): 0.337, 0.179, 0.172

CO[C@@H]1[C@@H](N)CS[C@H]1C(F)F, C6H11F2NOS:

22
CO[C@@H]1[C@@H](N)CS[C@H]1C(F)F
C 0.2166 0.0389 -0.2192
H 1.7065 0.8613 1.0277
H 1.3194 2.2804 -0.9202
C -0.3613 -1.0784 0.6852
S -0.3303 -0.4762 2.4031
H 0.2003 -0.5944 -2.7533
C 0.7205 1.1728 0.6631
C 0.9260 -1.1397 -2.1450
H 0.4900 -2.0992 -1.8624
C -0.2197 1.2436 1.8511
H 1.8298 -1.3105 -2.7220
F -1.8107 -2.0047 -0.9317
H 0.2589 -1.9715 0.6164
H 1.1838 3.1475 0.4427
C -1.7794 -1.4611 0.3195
F -2.5782 -0.3636 0.2823
H -2.2206 -2.1771 1.0100
H -0.5799 0.4301 -0.8620
H -1.1953 1.6258 1.5552
O 1.3040 -0.3817 -1.0112
H 0.1763 1.8434 2.6679
N 0.7434 2.4141 -0.0975

Rotational constants (GHz): 1.045, 0.941, 0.639

CO[C@H]1[C@@H](C(F)F)SC[C@@H]1N, C6H11F2NOS:

22
CO[C@H]1[C@@H](C(F)F)SC[C@@H]1N
O -0.6597 1.2518 0.0425
H -0.4845 -0.2325 1.4751
F -2.9406 -0.7709 0.1712
C -2.1416 -0.7835 -0.9326
C -0.7232 -1.0675 -0.5079
H -1.0519 3.1245 0.6853
C -0.6835 2.1906 1.0990
H 1.6595 -2.0864 0.3157
C 1.5921 0.0376 -1.1904
H 2.8358 -1.2526 1.0603
H -1.3527 1.8574 1.8957
H -0.7207 -2.0424 -0.0202
C 1.3477 -0.0727 0.3151
H 1.7972 0.7727 0.8375
H 2.5981 -0.2729 -1.4642
N 1.8345 -1.2994 0.9308
H 0.3121 2.3560 1.5182
S 0.3987 -1.1105 -1.9495
F -2.5880 -1.7924 -1.7271
C -0.1732 -0.0121 0.4509
H 1.4056 1.0486 -1.5448
H -2.2616 0.1567 -1.4607

Rotational constants (GHz): 1.159, 0.856, 0.617